# Heats of reaction, calculated (gas phase, 298.15 K, machine-learned potential, ±3 kJ/mol)

reaction	type	reaction enthalpy (kJ/mol)
CSC1CC(S(N)(=O)=O)c2ccccc21 + ClCl -> CSC1CC(S(N)(=O)=O)c2cccc(Cl)c21 + Cl	chlorination of the aromatic ring	-124
CSC1CC(S(N)(=O)=O)c2ccccc21 + ClCl -> CSC1(Cl)CC(S(N)(=O)=O)c2ccccc21 + Cl	chlorination of a saturated carbon	-120
CSC1CC(S(N)(=O)=O)c2ccccc21 + ClCl -> CSC1CC(S(N)(=O)=O)c2cc(Cl)ccc21 + Cl	chlorination of the aromatic ring	-119
CSC1CC(S(N)(=O)=O)c2ccccc21 + O[N+](=O)[O-] -> CSC1CC(S(N)(=O)=O)c2cccc([N+](=O)[O-])c21 + O	nitration of the aromatic ring with nitric acid	-115
CSC1CC(S)CC1C#N + ClCl -> N#CC1CC(S)CC1SCCl + Cl	chlorination of a saturated carbon	-110
CSC1CC(S)CC1C#N + ClCl -> CSC1C(C#N)CC(S)C1Cl + Cl	chlorination of a saturated carbon	-119
CSC1CC(S)CC1C#N + C -> C#N + CSC1CC(S)CC1C	exchange of groups with methane	37
CSC1CC(S)CC1C#N + O -> CSC1CC(S)CC1C(N)=O	addition of water to the C≡N bond	-83
CSC1CCC(C(CCOc2ccc(O)cc2)C(=O)O)C1 + C -> CCOc1ccc(O)cc1 + CSC1CCC(C(C)C(=O)O)C1	exchange of groups with methane	13
CSC1CCC(C(CCOc2ccc(O)cc2)C(=O)O)C1 + ClCl -> CSC1CCC(Cl)(C(CCOc2ccc(O)cc2)C(=O)O)C1 + Cl	chlorination of a saturated carbon	-133
CSC1CCC(C(CCOc2ccc(O)cc2)C(=O)O)C1 -> CSC1CCC(CCCOc2ccc(O)cc2)C1 + O=C=O	loss of carbon dioxide	-23
CSC1CCC(C=O)S1 + OO -> CSC1CCC(C=O)S1=O + O	oxidation of the sulfur atom with hydrogen peroxide	-209
CSC1CCC(C=O)S1 + OO -> CS(=O)C1CCC(C=O)S1 + O	oxidation of the sulfur atom with hydrogen peroxide	-224
CSC1CCC(C=O)S1 + NO -> CSC1CCC(C=NO)S1 + O	oxime formation	-54
CSC1CCC(C=O)S1 + C#N -> CSC1CCC(C(O)C#N)S1	addition of hydrogen cyanide to the carbonyl group	-61
CSC1CCC(Cl)C(Br)N1 + OO -> CS(=O)C1CCC(Cl)C(Br)N1 + O	oxidation of the sulfur atom with hydrogen peroxide	-192
CSC1CCC(Cl)C(Br)N1 + O -> CSC1CCC(O)C(Br)N1 + Cl	exchange of chlorine for hydroxyl	24
CSC1CCC(Cl)C(Br)N1 + ClCl -> CSC1CC(Cl)C(Cl)C(Br)N1 + Cl	chlorination of a saturated carbon	-99
CSC1CCC(Cl)C(Br)N1 + Cl -> CSC1CCC(Cl)C(Cl)N1 + Br	exchange of bromine for chlorine	29
CSC1CCC2CCCC2S1 + ClCl -> CSC1CCC2CC(Cl)CC2S1 + Cl	chlorination of a saturated carbon	-124
CSC1CCC2CCCC2S1 + ClCl -> CSC1CCC2(Cl)CCCC2S1 + Cl	chlorination of a saturated carbon	-137
CSC1CCC2CCCC2S1 + OO -> CS(=O)C1CCC2CCCC2S1 + O	oxidation of the sulfur atom with hydrogen peroxide	-222
CSC1CCC2CCCC2S1 + OO -> CSC1CCC2CCCC2S1=O + O	oxidation of the sulfur atom with hydrogen peroxide	-213
CSC1CCC2CCCCCC2(Oc2nnn(C(=O)O)n2)CC1 + CN -> CNC(=O)n1nnc(OC23CCCCCC2CCC(SC)CC3)n1 + O	condensation of the acid with methylamine	-47
CSC1CCC2CCCCCC2(Oc2nnn(C(=O)O)n2)CC1 + ClCl -> CSC1CCC2CCCC(Cl)CC2(Oc2nnn(C(=O)O)n2)CC1 + Cl	chlorination of a saturated carbon	-115
CSC1CCC2CCCCCC2(Oc2nnn(C(=O)O)n2)CC1 + OO -> CS(=O)C1CCC2CCCCCC2(Oc2nnn(C(=O)O)n2)CC1 + O	oxidation of the sulfur atom with hydrogen peroxide	-207
CSC1CCC2CCCCCC2(Oc2nnn(C(=O)O)n2)CC1 + CO -> COC(=O)n1nnc(OC23CCCCCC2CCC(SC)CC3)n1 + O	esterification with methanol	-7